## Computed reaction energies (gas phase, 298.15 K, ±3 kJ/mol)

{"reaction": "CC(O)=Cc1ccccc1 + O (water) → CC(O)(O)Cc1ccccc1", "type": "addition of water to the C=C bond", "reaction_enthalpy_kj_per_mol": -59, "delta_g_kj_per_mol": -10}
{"reaction": "CC(O)=Cc1ccccc1 + BrBr (bromine) → CC(O)(Br)C(Br)c1ccccc1", "type": "addition of bromine to the C=C bond", "reaction_enthalpy_kj_per_mol": -101, "delta_g_kj_per_mol": -50}